Conformers (computed, gas phase, atoms numbered as in the SMILES, hydrogens last, machine-learned potential, ±0.1 kcal/mol):

CC#CC/N=C(/CNC(C)=O)OC:

conformer: shape, ΔE (kcal/mol)
1: C3-C4-N5-C6 -177°; N5-C6-C7-N8 -1°; C6-C7-N8-C9 -176°; C7-N8-C9-C10 180°; N5-C6-O12-C13 176°, 0.00
2: C3-C4-N5-C6 -177°; N5-C6-C7-N8 -1°; C6-C7-N8-C9 179°; C7-N8-C9-C10 -178°; N5-C6-O12-C13 177°, 0.00
3: C3-C4-N5-C6 77°; N5-C6-C7-N8 64°; C6-C7-N8-C9 89°; C7-N8-C9-C10 -168°; N5-C6-O12-C13 -178°, 2.41
4: C3-C4-N5-C6 176°; N5-C6-C7-N8 50°; C6-C7-N8-C9 79°; C7-N8-C9-C10 -170°; N5-C6-O12-C13 -166°, 2.48

CC#CC/N=C(\CNC(C)=O)OC:

1: C3-C4-N5-C6 99°; N5-C6-C7-N8 -61°; C6-C7-N8-C9 116°; C7-N8-C9-C10 -176°; N5-C6-O12-C13 -2°, 0.00
2: C3-C4-N5-C6 74°; N5-C6-C7-N8 118°; C6-C7-N8-C9 -84°; C7-N8-C9-C10 175°; N5-C6-O12-C13 -1°, 0.03
3: C3-C4-N5-C6 -98°; N5-C6-C7-N8 61°; C6-C7-N8-C9 -116°; C7-N8-C9-C10 177°; N5-C6-O12-C13 2°, 0.07
4: C3-C4-N5-C6 75°; N5-C6-C7-N8 174°; C6-C7-N8-C9 -170°; C7-N8-C9-C10 180°; N5-C6-O12-C13 0°, 1.08
5: C3-C4-N5-C6 90°; N5-C6-C7-N8 -73°; C6-C7-N8-C9 -133°; C7-N8-C9-C10 178°; N5-C6-O12-C13 1°, 1.18

OCC/C=C/C=C/C=C/[SiH3]:

1: H11-O1-C2-C3 51°; O1-C2-C3-C4 -63°; C2-C3-C4-C5 107°; C4-C5-C6-C7 -180°; C6-C7-C8-C9 -179°, 0.00
2: H11-O1-C2-C3 177°; O1-C2-C3-C4 -63°; C2-C3-C4-C5 -117°; C4-C5-C6-C7 -179°; C6-C7-C8-C9 -179°, 1.13
3: H11-O1-C2-C3 -74°; O1-C2-C3-C4 62°; C2-C3-C4-C5 112°; C4-C5-C6-C7 -179°; C6-C7-C8-C9 -179°, 1.41
4: H11-O1-C2-C3 66°; O1-C2-C3-C4 176°; C2-C3-C4-C5 115°; C4-C5-C6-C7 -179°; C6-C7-C8-C9 -180°, 1.42
5: H11-O1-C2-C3 -58°; O1-C2-C3-C4 -65°; C2-C3-C4-C5 4°; C4-C5-C6-C7 -180°; C6-C7-C8-C9 180°, 2.12

OCC/C=C/C=C/C=C\[SiH3]:

1: H11-O1-C2-C3 -176°; O1-C2-C3-C4 64°; C2-C3-C4-C5 121°; C4-C5-C6-C7 -180°; C6-C7-C8-C9 -179°, 0.00
2: H11-O1-C2-C3 -179°; O1-C2-C3-C4 -176°; C2-C3-C4-C5 -116°; C4-C5-C6-C7 -180°; C6-C7-C8-C9 -179°, 0.24
3: H11-O1-C2-C3 51°; O1-C2-C3-C4 -66°; C2-C3-C4-C5 -14°; C4-C5-C6-C7 -180°; C6-C7-C8-C9 179°, 0.30
4: H11-O1-C2-C3 -67°; O1-C2-C3-C4 -62°; C2-C3-C4-C5 -126°; C4-C5-C6-C7 180°; C6-C7-C8-C9 -179°, 0.35
5: H11-O1-C2-C3 -175°; O1-C2-C3-C4 -69°; C2-C3-C4-C5 6°; C4-C5-C6-C7 -180°; C6-C7-C8-C9 -179°, 1.12

OCC/C=C/C=C\C=C/[SiH3]:

1: H11-O1-C2-C3 -52°; O1-C2-C3-C4 64°; C2-C3-C4-C5 -109°; C4-C5-C6-C7 179°; C6-C7-C8-C9 -180°, 0.00
2: H11-O1-C2-C3 -176°; O1-C2-C3-C4 63°; C2-C3-C4-C5 121°; C4-C5-C6-C7 180°; C6-C7-C8-C9 179°, 1.08
3: H11-O1-C2-C3 49°; O1-C2-C3-C4 -66°; C2-C3-C4-C5 -13°; C4-C5-C6-C7 -179°; C6-C7-C8-C9 180°, 1.33
4: H11-O1-C2-C3 -73°; O1-C2-C3-C4 62°; C2-C3-C4-C5 111°; C4-C5-C6-C7 -180°; C6-C7-C8-C9 179°, 1.40
5: H11-O1-C2-C3 63°; O1-C2-C3-C4 -179°; C2-C3-C4-C5 -116°; C4-C5-C6-C7 180°; C6-C7-C8-C9 179°, 1.47

OCC/C=C/C=C\C=C\[SiH3]:

1: H11-O1-C2-C3 52°; O1-C2-C3-C4 -64°; C2-C3-C4-C5 107°; C4-C5-C6-C7 180°; C6-C7-C8-C9 180°, 0.00
2: H11-O1-C2-C3 -178°; O1-C2-C3-C4 -177°; C2-C3-C4-C5 -114°; C4-C5-C6-C7 -180°; C6-C7-C8-C9 179°, 1.31
3: H11-O1-C2-C3 50°; O1-C2-C3-C4 -66°; C2-C3-C4-C5 -14°; C4-C5-C6-C7 -180°; C6-C7-C8-C9 180°, 1.35
4: H11-O1-C2-C3 66°; O1-C2-C3-C4 174°; C2-C3-C4-C5 116°; C4-C5-C6-C7 -179°; C6-C7-C8-C9 179°, 1.42
5: H11-O1-C2-C3 -50°; O1-C2-C3-C4 64°; C2-C3-C4-C5 -106°; C4-C5-C6-C7 176°; C6-C7-C8-C9 -42°, 3.23